**Bond dissociation enthalpies, calculated (isolated molecules, 298.15 K, some bonds left out, from a machine-learned potential, ±2 kJ/mol)**

**C[Si](C)(C)C(=O)C=CC(O)F**

bond: radicals formed; bond dissociation enthalpy (kJ/mol)
C-Si: C[Si](C)C + O=[C]C=CC(O)F; 324
C-H: C[Si](C)(C)C(=O)C=C[C](O)F + [H]; 332
C-O: C[Si](C)(C)C(=O)C=C[CH]F + [OH]; 350
C-F: C[Si](C)(C)C(=O)C=C[CH]O + [F]; 360
C-C: C[Si](C)(C)[C]=O + [CH]=CC(O)F; 363
C-Si: [CH3] + C[Si](C)C(=O)C=CC(O)F; 376
C-C: [CH]=CC(=O)[Si](C)(C)C + O[CH]F; 418
C-H: [CH2][Si](C)(C)C(=O)C=CC(O)F + [H]; 420
C-H: C[Si](C)(C)C(=O)[C]=CC(O)F + [H]; 441
O-H: C[Si](C)(C)C(=O)C=CC([O])F + [H]; 446
C-H: C[Si](C)(C)C(=O)C=[C]C(O)F + [H]; 451

**C[Si](C)(C)C(=O)C=CC(O)S(C)(=O)=O**

C-S: C[Si](C)(C)C(=O)C=C[CH]O + C[S](=O)=O; 167
C-Si: C[Si](C)C + CS(=O)(=O)C(O)C=C[C]=O; 327
C-H: C[Si](C)(C)C(=O)C=C[C](O)S(C)(=O)=O + [H]; 333
C-O: C[Si](C)(C)C(=O)C=C[CH]S(C)(=O)=O + [OH]; 346
C-C: C[Si](C)(C)[C]=O + [CH]=CC(O)S(C)(=O)=O; 371
C-Si: [CH3] + C[Si](C)C(=O)C=CC(O)S(C)(=O)=O; 373
C-C: [CH]=CC(=O)[Si](C)(C)C + CS(=O)(=O)[CH]O; 404
C-H: [CH2][Si](C)(C)C(=O)C=CC(O)S(C)(=O)=O + [H]; 421
C-H: [CH2]S(=O)(=O)C(O)C=CC(=O)[Si](C)(C)C + [H]; 438
C-H: C[Si](C)(C)C(=O)[C]=CC(O)S(C)(=O)=O + [H]; 441
C-H: C[Si](C)(C)C(=O)C=[C]C(O)S(C)(=O)=O + [H]; 450